Calculated bond dissociation enthalpies of OCCC1(Cl)Cc2nc(NO)sc2C1 (isolated molecules, 298.15 K, from a machine-learned potential, ±0.03 eV)

bond  radicals formed                     bond dissociation enthalpy (eV)
O-H   [O]CCC1(Cl)Cc2nc(NO)sc2C1 + [H]     4.552
C-H   OC[CH]C1(Cl)Cc2nc(NO)sc2C1 + [H]    4.336
C-H   O[CH]CC1(Cl)Cc2nc(NO)sc2C1 + [H]    4.105
C-O   [OH] + [CH2]CC1(Cl)Cc2nc(NO)sc2C1   4.074
C-C   [CH2]O + [CH2]C1(Cl)Cc2nc(NO)sc2C1  3.757
C-H   OCCC1(Cl)[CH]c2nc(NO)sc2C1 + [H]    3.744
C-C   [CH2]CO + ONc1nc2c(s1)C[C](Cl)C2    3.735
C-N   OCCC1(Cl)Cc2n[c]sc2C1 + [NH]O       3.679
C-H   OCCC1(Cl)[CH]c2sc(NO)nc2C1 + [H]    3.645
C-Cl  OCC[C]1Cc2nc(NO)sc2C1 + [Cl]        3.578
N-H   OCCC1(Cl)Cc2nc([N]O)sc2C1 + [H]     3.138
O-H   [O]Nc1nc2c(s1)CC(Cl)(CCO)C2 + [H]   3.130
N-O   [NH]c1nc2c(s1)CC(Cl)(CCO)C2 + [OH]  1.816